Tautomers, calculated (isolated molecules, 298.15 K, from a machine-learned potential, ±2 kJ/mol)

tautomer A: tautomer B, ΔH (A to B) (kJ/mol), ΔG (A to B) (kJ/mol), B at equilibrium (%)
CC(=O)CNS(=O)(=O)CS: CC(O)=CNS(=O)(=O)CS, 36.8, 40.6, <1
CC(=O)CNS(=O)(=O)CS: C=C(O)CNS(=O)(=O)CS, 50.6, 55.9, <1
COc1ccc(C(CCC(C)=O)OC(C)=O)cc1: C=C(O)OC(CC=C(C)O)c1ccc(OC)cc1, 154.9, 159.4, <1
COc1ccc(C(CCC(C)=O)OC(C)=O)cc1: COc1ccc(C(CC=C(C)O)OC(C)=O)cc1, 36.0, 39.0, <1
COc1ccc(C(CCC(C)=O)OC(C)=O)cc1: C=C(O)CCC(OC(=C)O)c1ccc(OC)cc1, 168.9, 177.0, <1
COc1ccc(C(CCC(C)=O)OC(C)=O)cc1: C=C(O)CCC(OC(C)=O)c1ccc(OC)cc1, 55.2, 55.0, <1
O=C(O)C(NB(O)O)C1CO1: OB(O)NC(=C(O)O)C1CO1, 84.3, 84.7, <1
CC(=O)C1COC(N)C1: CC(O)=C1COC(N)C1, 42.7, 41.3, <1
CC(=O)C1COC(N)C1: C=C(O)C1COC(N)C1, 39.0, 44.5, <1